Tautomeric equilibria (calculated, gas phase, 298.15 K, ±0.6 kcal/mol):

| tautomer A | tautomer B | ΔH (A to B) (kcal/mol) | ΔG (A to B) (kcal/mol) |
| --- | --- | --- | --- |
| N=C(O)c1cccc(CCC(=O)O)c1 | NC(=O)c1cccc(CCC(=O)O)c1 | -11.8 | -12.1 |
| NC(=O)c1cccc(CC=C(O)O)c1 | NC(=O)c1cccc(CCC(=O)O)c1 | -26.6 | -26.0 |
| N=C(O)c1cccc(CC=C(O)O)c1 | NC(=O)c1cccc(CCC(=O)O)c1 | -38.1 | -37.7 |
| N=C(O)c1cccc(CC=CO)c1 | NC(=O)c1cccc(CCC=O)c1 | -21.2 | -21.3 |
| N=C(O)c1cccc(CCC=O)c1 | NC(=O)c1cccc(CCC=O)c1 | -11.9 | -12.2 |
| NC(=O)c1cccc(CC=CO)c1 | NC(=O)c1cccc(CCC=O)c1 | -9.7 | -9.6 |
| N=C(O)c1cccc(CCCO)c1 | NC(=O)c1cccc(CCCO)c1 | -11.6 | -11.9 |
| N=C(O)c1cccc(CCCl)c1 | NC(=O)c1cccc(CCCl)c1 | -11.5 | -11.4 |
| N=C(O)c1cccc(CCS)c1 | NC(=O)c1cccc(CCS)c1 | -11.5 | -11.8 |
| N=C(O)c1cccc(CCc2ccccc2)c1 | NC(=O)c1cccc(CCc2ccccc2)c1 | -12.0 | -12.2 |